**Calculated conformers (isolated molecules, atoms numbered as in the SMILES, hydrogens last, machine-learned potential, ±0.4 kJ/mol)**

CC(C)[C@H]1C[C@@H](C(F)(F)F)OC1=O:

| conformer | shape | ΔE (kJ/mol) |
| --- | --- | --- |
| 1 | C1-C2-C4-C5 66°; C5-C6-C7-F8 180° | 0.00 |
| 2 | C1-C2-C4-C5 173°; C5-C6-C7-F8 179° | 2.26 |
| 3 | C1-C2-C4-C5 -173°; C5-C6-C7-F8 178° | 6.69 |

c1nnnc2cc(CO[C@H]3[C@H]4CCCC[C@H]4[C@H]4CCC[C@H]43)ncc12:

| conformer | shape | ΔE (kJ/mol) |
| --- | --- | --- |
| 1 | C6-C7-C8-O9 4°; C7-C8-O9-C10 -175°; C8-O9-C10-C11 105°; C10 on C11 axial; C17 on C16 equatorial | 0.00 |
| 2 | C6-C7-C8-O9 -3°; C7-C8-O9-C10 178°; C8-O9-C10-C11 107° | 12.37 |
| 3 | C6-C7-C8-O9 3°; C7-C8-O9-C10 -174°; C8-O9-C10-C11 72° | 17.21 |
| 4 | C6-C7-C8-O9 -12°; C7-C8-O9-C10 -80°; C8-O9-C10-C11 164° | 19.15 |
| 5 | C6-C7-C8-O9 11°; C7-C8-O9-C10 81°; C8-O9-C10-C11 75° | 21.22 |

c1nnnc2cc(CO[C@H]3[C@H]4CCCC[C@@H]4[C@H]4CCC[C@H]43)ncc12:

| conformer | shape | ΔE (kJ/mol) |
| --- | --- | --- |
| 1 | C6-C7-C8-O9 3°; C7-C8-O9-C10 -171°; C8-O9-C10-C11 100°; C10 on C11 equatorial; C17 on C16 equatorial | 0.00 |
| 2 | C6-C7-C8-O9 -3°; C7-C8-O9-C10 168°; C8-O9-C10-C11 98°; C10 on C11 equatorial; C17 on C16 equatorial | 0.44 |
| 3 | C6-C7-C8-O9 -5°; C7-C8-O9-C10 174°; C8-O9-C10-C11 152°; C10 on C11 equatorial; C17 on C16 equatorial | 4.15 |
| 4 | C6-C7-C8-O9 -8°; C7-C8-O9-C10 -93°; C8-O9-C10-C11 153°; C10 on C11 equatorial; C17 on C16 equatorial | 5.82 |
| 5 | C6-C7-C8-O9 7°; C7-C8-O9-C10 -160°; C8-O9-C10-C11 98°; C10 on C11 equatorial; C17 on C16 equatorial | 7.22 |

COc1ccc(C(=O)/C=C/[C@H](O)P(C)C)cc1:

| conformer | shape | ΔE (kJ/mol) |
| --- | --- | --- |
| 1 | C1-O2-C3-C4 180°; C5-C6-C7-O8 -165°; C6-C7-C9-C10 -165°; C9-C10-C11-O12 15°; C10-C11-O12-H26 57° | 0.00 |
| 2 | C1-O2-C3-C4 1°; C5-C6-C7-O8 -171°; C6-C7-C9-C10 -173°; C9-C10-C11-O12 11°; C10-C11-O12-H26 -170° | 0.13 |
| 3 | C1-O2-C3-C4 -179°; C5-C6-C7-O8 -174°; C6-C7-C9-C10 -180°; C9-C10-C11-O12 11°; C10-C11-O12-H26 -171° | 0.14 |
| 4 | C1-O2-C3-C4 -180°; C5-C6-C7-O8 -170°; C6-C7-C9-C10 -171°; C9-C10-C11-O12 8°; C10-C11-O12-H26 175° | 1.84 |
| 5 | C1-O2-C3-C4 -179°; C5-C6-C7-O8 -25°; C6-C7-C9-C10 -32°; C9-C10-C11-O12 10°; C10-C11-O12-H26 57° | 2.77 |

CN[C@]1(C(F)(F)F)CC[C@](OC)(C(C)(C)C)CSC1:

| conformer | shape | ΔE (kJ/mol) |
| --- | --- | --- |
| 1 | C1-N2-C3-C4 68°; N2-C3-C4-F5 56°; C9-C10-O11-C12 -55°; C9-C10-C13-C14 40° | 0.00 |
| 2 | C1-N2-C3-C4 64°; N2-C3-C4-F5 175°; C9-C10-O11-C12 46°; C9-C10-C13-C14 49° | 1.74 |
| 3 | C1-N2-C3-C4 -87°; N2-C3-C4-F5 -178°; C9-C10-O11-C12 -56°; C9-C10-C13-C14 162° | 4.66 |
| 4 | C1-N2-C3-C4 55°; N2-C3-C4-F5 163°; C9-C10-O11-C12 74°; C9-C10-C13-C14 67° | 13.66 |
| 5 | C1-N2-C3-C4 -172°; N2-C3-C4-F5 -56°; C9-C10-O11-C12 74°; C9-C10-C13-C14 -174° | 21.28 |

CN[C@]1(C(F)(F)F)CC[C@@](OC)(C(C)(C)C)CSC1:

| conformer | shape | ΔE (kJ/mol) |
| --- | --- | --- |
| 1 | C1-N2-C3-C4 -63°; N2-C3-C4-F5 -48°; C9-C10-O11-C12 -46°; C9-C10-C13-C14 -176° | 0.00 |
| 2 | C1-N2-C3-C4 51°; N2-C3-C4-F5 50°; C9-C10-O11-C12 -140°; C9-C10-C13-C14 73° | 3.37 |
| 3 | C1-N2-C3-C4 -66°; N2-C3-C4-F5 -167°; C9-C10-O11-C12 -172°; C9-C10-C13-C14 53° | 5.25 |
| 4 | C1-N2-C3-C4 -65°; N2-C3-C4-F5 -51°; C9-C10-O11-C12 51°; C9-C10-C13-C14 -163° | 8.15 |
| 5 | C1-N2-C3-C4 -172°; N2-C3-C4-F5 -54°; C9-C10-O11-C12 -47°; C9-C10-C13-C14 -57° | 9.37 |